Geometry (calculated, isolated molecules, Å, at the energy minimum)

22
C6H11ClN2O2
N -0.4256 3.0882 -0.1167
N -0.2920 1.9576 -0.9042
H 1.4529 -2.0802 -0.1338
H -1.4073 0.6877 0.2605
O 0.1434 4.0886 -0.5197
C -0.6166 -1.7879 -0.6790
C 0.4749 -2.0603 0.3531
H 1.6363 0.4405 0.2841
C 0.4836 -0.9676 1.4055
O -1.1336 3.0034 0.8699
Cl 1.7960 -1.2674 2.5883
H 0.6537 1.1730 1.5582
H 0.3278 -3.0295 0.8275
H 0.4878 -0.3769 -1.8712
H 0.5384 2.0827 -1.4677
H -0.5946 -2.5577 -1.4497
C -0.4547 -0.4113 -1.3147
H -1.5973 -1.8491 -0.1998
H -0.4383 -0.9959 1.9860
H -1.2592 -0.2106 -2.0212
C -0.4399 0.6666 -0.2402
C 0.6644 0.4060 0.7847
SMILES: O=[N+]([O-])N[C@H]1CCC[C@@H](Cl)C1

20
C11H7NS
H 1.5434 1.0152 3.2487
C 1.6514 0.3490 -3.7546
H 3.0845 1.0024 -5.3861
H -2.3930 -0.7170 0.8216
H -2.5157 -0.3464 3.2466
C -0.2431 -0.3212 -0.7964
H -1.9640 -1.6338 -1.2321
H 1.6665 0.6317 0.8049
C -1.5218 -0.3543 1.3501
C 0.6832 0.6299 2.7197
C -1.0998 -1.0794 -1.5544
H -0.5495 0.5221 4.4755
C 0.7291 -0.0801 -2.7632
S -0.6070 -1.0917 -3.1852
C -0.3423 -0.0846 0.6520
C 0.7593 0.4151 1.3493
C -1.5951 -0.1390 2.7197
C 2.4092 0.6917 -4.6279
C -0.4916 0.3524 3.4099
N 0.7964 0.2380 -1.4983
SMILES: C#Cc1nc(-c2ccccc2)cs1

8
CH4BBrS
H -1.5366 0.6247 1.3056
H 1.6447 0.3808 -0.4202
S -1.9961 0.5956 0.0434
B -0.5055 0.0542 -0.7223
Br 0.9291 -0.0243 1.9147
H 1.1548 -1.2872 -0.2029
H -0.5495 -0.0879 -1.9027
C 0.8591 -0.2559 -0.0158
SMILES: SBCBr

26
C11H10F3NO
H 0.3265 1.3519 -2.1529
C -2.7311 -1.0077 2.0966
H -2.9230 -1.2505 -0.0260
C -1.3967 -0.0336 -2.0427
C -1.2513 1.1972 1.5793
C 2.1611 -0.0839 -0.9054
H 2.6338 0.6770 -1.5092
C -2.5020 -0.6533 0.7705
O 3.0194 -0.8945 -0.1716
N -2.2621 -0.3251 3.1416
F 4.9979 -1.6143 0.2864
F 4.5658 -1.0902 -1.7592
H -0.6472 2.0811 1.4253
H -1.1560 1.3081 3.7208
C 0.8506 -0.2657 -0.8128
H -1.7745 0.2914 -2.9995
C -0.1117 0.5760 -1.5402
F 4.7875 0.4521 -0.2876
H -1.5440 -1.0818 -1.8256
C -1.4439 0.9263 -0.8952
H 0.4737 -1.0544 -0.1729
C 4.3221 -0.7855 -0.4825
C -1.5342 0.7625 2.8659
H -1.7959 1.9241 -1.1220
C -1.7415 0.4765 0.4904
H -3.3233 -1.8838 2.3286
SMILES: FC(F)(F)O/C=C/[C@H]1C[C@H]1c1ccncc1